# Bonds broken and formed, calculated (gas phase, 298.15 K, bond dissociation enthalpies in kJ/mol, ±2 kJ/mol)

NC1CCCC(C=O)C1 + Cl (hydrogen chloride) -> NCl + O=CC1CCCCC1 (formylcyclohexane)
Broken: N-C in NC1CCCC(C=O)C1 362.2, Cl-H in Cl (hydrogen chloride) 431.1
Formed: N-Cl in NCl 256.4, C-H in O=CC1CCCCC1 (formylcyclohexane) 414.4
ΔH = 793.3 - 670.8 = 122.5 kJ/mol

NC1CCCC(CO)C1 + CCl (chloromethane) -> CC1CCCC(CO)C1 + NCl
Broken: C-N in NC1CCCC(CO)C1 363.4, C-Cl in CCl (chloromethane) 349.7
Formed: C-C in CC1CCCC(CO)C1 373.4, N-Cl in NCl 256.4
ΔH = 713.1 - 629.8 = 83.3 kJ/mol

NC1CCCC(Cl)C1 + CCl (chloromethane) -> C (methane) + NC1CCC(Cl)C(Cl)C1
Broken: H-C in NC1CCCC(Cl)C1 410.9, C-Cl in CCl (chloromethane) 349.7
Formed: H-C in C (methane) 438.0, C-Cl in NC1CCC(Cl)C(Cl)C1 349.1
ΔH = 760.6 - 787.1 = -26.5 kJ/mol